# Conformers (computed, isolated molecules, atoms numbered as in the SMILES, hydrogens last, machine-learned potential, ±0.1 kcal/mol)

## O=CC(=O)/C=C\[C@H](O)Cc1ccccc1

conformer: shape | relative energy (kcal/mol)
- 1: O1-C2-C3-O4 -177°; C2-C3-C5-C6 170°; C5-C6-C7-O8 -157°; C6-C7-O8-H20 -177°; C6-C7-C9-C10 -179° | 0.00
- 2: O1-C2-C3-O4 -174°; C2-C3-C5-C6 159°; C5-C6-C7-O8 44°; C6-C7-O8-H20 -46°; C6-C7-C9-C10 67°; hydrogen bond O8-H···O4 1.79 Å | 0.65
- 3: O1-C2-C3-O4 -175°; C2-C3-C5-C6 170°; C5-C6-C7-O8 -149°; C6-C7-O8-H20 -75°; C6-C7-C9-C10 63° | 1.47
- 4: O1-C2-C3-O4 176°; C2-C3-C5-C6 -166°; C5-C6-C7-O8 -70°; C6-C7-O8-H20 72°; C6-C7-C9-C10 55°; hydrogen bond O8-H···O4 2.00 Å | 1.73

## C=CCc1ccc(C(N)=O)[nH]1

- 1: C1-C2-C3-C4 -116°; C2-C3-C4-C5 -132°; C6-C7-C8-N9 -2°; C7-C8-N9-H19 -16° | 0.00
- 2: C1-C2-C3-C4 5°; C2-C3-C4-C5 -106°; C6-C7-C8-N9 0°; C7-C8-N9-H19 13° | 0.44
- 3: C1-C2-C3-C4 -119°; C2-C3-C4-C5 30°; C6-C7-C8-N9 2°; C7-C8-N9-H19 -173° | 0.87
- 4: C1-C2-C3-C4 122°; C2-C3-C4-C5 -85°; C6-C7-C8-N9 0°; C7-C8-N9-H19 2° | 1.38
- 5: C1-C2-C3-C4 -114°; C2-C3-C4-C5 -139°; C6-C7-C8-N9 161°; C7-C8-N9-H19 -35° | 4.52

## CC(C)(C)[C@H](NCl)C(=O)O

- 1: C1-C2-C5-N6 -68°; C2-C5-N6-Cl7 169°; C2-C5-C8-O9 83°; C5-C8-O10-H22 179° | 0.00
- 2: C1-C2-C5-N6 -68°; C2-C5-N6-Cl7 171°; C2-C5-C8-O9 -94°; C5-C8-O10-H22 179° | 1.38
- 3: C1-C2-C5-N6 -175°; C2-C5-N6-Cl7 162°; C2-C5-C8-O9 -81°; C5-C8-O10-H22 6° | 2.48

## C#C[C@H]1C[C@@H]1OC(C)=O

- 1: C4-C5-O6-C7 -163°; C5-O6-C7-C8 179° | 0.00
- 2: C4-C5-O6-C7 93°; C5-O6-C7-C8 -179° | 0.02
- 3: C4-C5-O6-C7 -38°; C5-O6-C7-C8 179° | 2.62
- 4: C4-C5-O6-C7 -154°; C5-O6-C7-C8 -4° | 4.66
- 5: C4-C5-O6-C7 85°; C5-O6-C7-C8 5° | 5.56